Geometry and vibrations (computed, gas phase, Å, at the energy minimum)

**CS(=O)(=O)c1cccc(C(=O)NC[N+](=O)[O-])c1, C9H10N2O5S**

Frequencies (harmonic, cm-1): 28, 29, 44, 46, 79, 89, 106, 161, 195, 222, 258, 282, 312, 318, 325, 344, 401, 424, 458, 489, 533, 538, 539, 571, 583, 667, 692, 713, 749, 763, 792, 834, 863, 898, 936, 966, 975, 978, 1014, 1017, 1059, 1100, 1111, 1133, 1185, 1187, 1217, 1282, 1309, 1324, 1343, 1353, 1363, 1382, 1408, 1451, 1459, 1462, 1467, 1508, 1549, 1626, 1635, 1647, 1763, 3060, 3126, 3166, 3176, 3198, 3200, 3201, 3208, 3218, 3634
Zero-point energy: 519 kJ/mol
Entropy at 298.15 K (vibrations below 60 cm^-1 counted as 60): 541.2 J/(mol K)
Rotational constants (GHz): 0.921, 0.193, 0.176

27
CS(=O)(=O)c1cccc(C(=O)NC[N+](=O)[O-])c1
C 0.0025 0.5227 0.1695
O 0.5631 -4.1745 0.9664
N 1.4574 -1.9371 -0.1755
O 1.0510 2.5137 2.0026
C -0.5149 -0.5588 -0.5384
O 2.0199 -5.4161 -0.0619
C -0.8385 1.5778 0.5003
C -2.1844 1.5705 0.1510
N 1.5132 -4.3480 0.2276
H 0.6485 4.9751 0.6464
S -0.1740 2.9476 1.3973
H 3.1666 -3.0862 0.0739
O -1.2272 3.5102 2.1873
H 2.2616 -3.3560 -1.4442
C -2.6897 0.4919 -0.5671
C 2.1862 -3.1247 -0.3886
H -2.8199 2.3897 0.4565
C -1.8570 -0.5628 -0.9175
H -2.2304 -1.4087 -1.4763
H 1.0416 0.5726 0.4646
C 0.2331 4.1111 0.1321
O 0.0245 -2.4660 -1.8472
H -0.6711 4.3848 -0.4041
C 0.3161 -1.7359 -0.9234
H -3.7336 0.4703 -0.8435
H 1.4847 -1.5334 0.7448
H 0.9709 3.6703 -0.5322

**CSCNC(=O)c1cccc(C(=O)O)c1, C10H11NO3S**

Frequencies (harmonic, cm-1): 24, 35, 55, 74, 84, 108, 144, 172, 188, 205, 249, 307, 338, 352, 419, 421, 436, 503, 517, 551, 603, 639, 672, 692, 710, 740, 754, 780, 794, 842, 859, 944, 948, 969, 979, 1016, 1017, 1032, 1062, 1111, 1124, 1162, 1187, 1216, 1262, 1296, 1318, 1340, 1349, 1366, 1391, 1461, 1471, 1473, 1487, 1514, 1553, 1634, 1656, 1733, 1799, 3050, 3081, 3141, 3150, 3154, 3197, 3199, 3214, 3224, 3640, 3780
Zero-point energy: 526 kJ/mol
Entropy at 298.15 K (vibrations below 60 cm^-1 counted as 60): 516.7 J/(mol K)
Rotational constants (GHz): 1.023, 0.248, 0.216

26
CSCNC(=O)c1cccc(C(=O)O)c1
H 0.3169 -1.5789 0.9798
H 1.4440 -0.3467 -3.6721
C -0.1813 -0.2929 -0.6940
C -1.3370 0.4320 -0.0748
H -1.0622 4.5825 1.5152
O 3.3500 -3.5008 -0.6278
H -0.5803 0.1125 1.7946
C 1.1984 -0.6039 -2.6521
C -2.3946 1.1578 2.0025
H -2.2560 3.6654 0.5693
H -0.4550 0.7750 -2.5177
S -1.7847 2.6969 2.7255
C 1.6113 -1.9050 -0.6720
O -2.1696 0.9993 -0.7628
C -1.3836 3.5890 1.2130
C 1.9384 -1.5734 -1.9845
H -0.5734 3.1016 0.6759
O 2.1163 -3.2583 1.2247
H 3.7647 -4.1476 -0.0440
N -1.3948 0.4075 1.2855
H 2.7593 -2.0750 -2.4738
H -3.2016 1.3673 1.3062
C 0.1416 0.0288 -2.0132
H -2.7758 0.5734 2.8372
C 2.3554 -2.9396 0.0872
C 0.5535 -1.2668 -0.0279